# Heats of reaction (computed, gas phase, 298.15 K, ±0.6 kcal/mol)

reaction: type; reaction enthalpy (kcal/mol); Gibbs energy of reaction (kcal/mol)
- NCc1nc(Cl)no1 + ClCl → NC(Cl)c1nc(Cl)no1 + Cl: chlorination of a saturated carbon; -29.9; -29.0
- NCc1nc(Cl)no1 + C → CN + Cc1nc(Cl)no1: exchange of groups with methane; 3.1; 1.0
- NCc1nccnc1O + C → CN + Cc1nccnc1O: exchange of groups with methane; 5.0; 2.1
- NCc1nccnc1O + O[N+](=O)[O-] → NCc1nc([N+](=O)[O-])cnc1O + O: nitration of the aromatic ring with nitric acid; -28.2; -26.9
- NCc1nccnc1O + O[N+](=O)[O-] → NCc1ncc([N+](=O)[O-])nc1O + O: nitration of the aromatic ring with nitric acid; -27.2; -25.9
- NCc1nccnc1O + ClCl → NCc1nc(Cl)cnc1O + Cl: chlorination of the aromatic ring; -29.4; -29.0
- NCc1nccnc1O + ClCl → NC(Cl)c1nccnc1O + Cl: chlorination of a saturated carbon; -32.7; -32.6
- NCc1nccnc1O + ClCl → NCc1ncc(Cl)nc1O + Cl: chlorination of the aromatic ring; -30.2; -29.7
- NCc1nccnn1 + ClCl → NC(Cl)c1nccnn1 + Cl: chlorination of a saturated carbon; -33.3; -32.4
- NCc1nccnn1 + C → CN + Cc1nccnn1: exchange of groups with methane; 3.7; 1.4
- NCc1nccnn1 + O[N+](=O)[O-] → NCc1nncc([N+](=O)[O-])n1 + O: nitration of the aromatic ring with nitric acid; -24.5; -23.3
- NCc1nccnn1 + O[N+](=O)[O-] → NCc1ncc([N+](=O)[O-])nn1 + O: nitration of the aromatic ring with nitric acid; -23.4; -22.2
- NCc1nccnn1 + ClCl → NCc1nncc(Cl)n1 + Cl: chlorination of the aromatic ring; -30.5; -30.0
- NCc1nccnn1 + ClCl → NCc1ncc(Cl)nn1 + Cl: chlorination of the aromatic ring; -28.4; -27.9
- NCc1ncnn1CN + O[N+](=O)[O-] → NCc1nc([N+](=O)[O-])nn1CN + O: nitration of the aromatic ring with nitric acid; -24.8; -23.1
- NCc1ncnn1CN + ClCl → NCn1ncnc1C(N)Cl + Cl: chlorination of a saturated carbon; -32.7; -31.9
- NCc1ncnn1CN + ClCl → NCc1nc(Cl)nn1CN + Cl: chlorination of the aromatic ring; -28.8; -27.8
- NCc1ncnn1CN + ClCl → NCc1ncnn1C(N)Cl + Cl: chlorination of a saturated carbon; -31.2; -30.1
- NCc1ncnn1CN + C → CN + Cc1ncnn1CN: exchange of groups with methane; 4.1; 1.7